Geometry and vibrations of C=CO[C@H](/C=C/COC)c1ccc(Cl)cc1, C13H15ClO2, computed (gas phase, Å, at the energy minimum)

31
C=CO[C@H](/C=C/COC)c1ccc(Cl)cc1
H 2.384 -3.470 -0.374
H -1.173 0.941 0.537
H 1.917 0.004 -0.786
H 2.957 -2.937 -2.651
C 2.096 -2.526 -0.813
H 0.004 3.356 4.394
H 1.185 2.267 5.154
C 2.398 -2.218 -2.074
H 2.098 -1.301 -2.556
C -0.201 0.523 -2.242
C 0.770 0.281 0.981
O 0.511 1.634 3.360
C -0.105 -0.463 -1.265
H -1.481 1.216 3.037
C -2.271 -0.405 -3.001
H -0.892 2.704 2.297
H 0.578 1.271 -2.327
H -1.036 -2.192 -0.414
C -0.618 1.664 2.525
C -1.283 0.563 -3.114
H 1.573 0.270 1.707
H -1.358 1.325 -3.875
C -2.195 -1.400 -2.036
C 0.270 2.310 4.572
C -1.111 -1.422 -1.168
Cl -3.618 -0.376 -4.090
O 1.424 -1.778 0.099
H -2.975 -2.144 -1.970
C 1.051 -0.457 -0.297
H -0.539 1.834 5.135
C -0.360 0.926 1.254

Vibrational wavenumbers, cm⁻¹: 34, 37, 50, 64, 71, 93, 129, 142, 147, 199, 225, 239, 249, 290, 312, 329, 340, 414, 428, 441, 518, 554, 608, 640, 681, 704, 713, 749, 784, 833, 835, 845, 879, 930, 966, 976, 986, 990, 1001, 1020, 1036, 1046, 1068, 1094, 1119, 1120, 1176, 1188, 1193, 1221, 1235, 1238, 1272, 1291, 1309, 1324, 1330, 1340, 1364, 1383, 1425, 1439, 1447, 1482, 1501, 1505, 1521, 1530, 1624, 1647, 1678, 1733, 2961, 2984, 2996, 2999, 3052, 3143, 3162, 3172, 3180, 3190, 3196, 3205, 3211, 3214, 3274
Zero-point energy: 157.6 kcal/mol
Entropy at 298.15 K (vibrations below 60 cm^-1 counted as 60): 549.0 J/(mol K)
Rotational constants (GHz): 0.602, 0.241, 0.186